Enthalpies of isomers, computed (gas phase, 298.15 K, ±0.009 eV):

C6H11NO2:

isomer: ΔH relative to the lowest isomer listed (eV)
CO[C@H]1CC[C@@H]1C(N)=O: 0.000
CO[C@H]1CC[C@H]1C(N)=O: 0.052

C17H27N3OS:

N#CC(=O)[C@H]1CC[C@H]2[C@@H](CCC[C@H]2NC[C@H]2CCCN2)[C@H]1S: 0.000
N#CC(=O)[C@H]1CC[C@@H]2[C@H](CCC[C@H]2NC[C@@H]2CCCN2)[C@@H]1S: 0.064
N#CC(=O)[C@H]1CC[C@H]2[C@H](CCC[C@@H]2NC[C@H]2CCCN2)[C@@H]1S: 0.088
N#CC(=O)[C@H]1CC[C@H]2[C@H](CCC[C@@H]2NC[C@@H]2CCCN2)[C@H]1S: 0.037

C7H12NOP:

C=C/C=N/C(=O)CP(C)C: 0.000
C=C/C=N\C(=O)CP(C)C: 0.081